Calculated isomers of C6H6BNO4 (gas phase, 298.15 K, machine-learned potential, ±0.5 kcal/mol)

isomer	relative enthalpy (kcal/mol)
O=[N+]([O-])c1ccc(B(O)O)cc1	0.0
O=[N+]([O-])c1ccccc1B(O)O	0.5
O=C(B(O)O)[C@H]1Cc2cnoc21	27.5